Tautomers (computed, isolated molecules, 298.15 K, ±0.02 eV)

{"tautomer_a": "CC(=O)NC=C(O)N(C)CN(C)C", "tautomer_b": "CC(=O)NCC(=O)N(C)CN(C)C", "delta_h_a_to_b_ev": -0.896, "delta_g_a_to_b_ev": -0.970}
{"tautomer_a": "C=C(O)NC=C(O)N(C)CN(C)C", "tautomer_b": "CC(=O)NCC(=O)N(C)CN(C)C", "delta_h_a_to_b_ev": -1.989, "delta_g_a_to_b_ev": -2.062}
{"tautomer_a": "CC(O)=NCC(=O)N(C)CN(C)C", "tautomer_b": "CC(=O)NCC(=O)N(C)CN(C)C", "delta_h_a_to_b_ev": -0.499, "delta_g_a_to_b_ev": -0.584}
{"tautomer_a": "CC(O)=NC=C(O)N(C)CN(C)C", "tautomer_b": "CC(=O)NCC(=O)N(C)CN(C)C", "delta_h_a_to_b_ev": -1.373, "delta_g_a_to_b_ev": -1.438}
{"tautomer_a": "CS(=O)(=O)C1C=C(O)N(C(=O)O)CC1", "tautomer_b": "CS(=O)(=O)C1CCN(C(=O)O)C(=O)C1", "delta_h_a_to_b_ev": -0.659, "delta_g_a_to_b_ev": -0.667}
{"tautomer_a": "CC(O)=Nc1ccc2cccc(C#N)c2c1", "tautomer_b": "CC(=O)Nc1ccc2cccc(C#N)c2c1", "delta_h_a_to_b_ev": -0.414, "delta_g_a_to_b_ev": -0.442}
{"tautomer_a": "C=C(O)Nc1ccc2cccc(C#N)c2c1", "tautomer_b": "CC(=O)Nc1ccc2cccc(C#N)c2c1", "delta_h_a_to_b_ev": -1.032, "delta_g_a_to_b_ev": -1.060}
{"tautomer_a": "C=C(O)OCC=CC(=O)CC(=O)O", "tautomer_b": "CC(=O)OCC=CC(=O)CC(=O)O", "delta_h_a_to_b_ev": -1.179, "delta_g_a_to_b_ev": -1.208}
{"tautomer_a": "CC(=O)OCC=CC(O)=CC(=O)O", "tautomer_b": "CC(=O)OCC=CC(=O)CC(=O)O", "delta_h_a_to_b_ev": 0.179, "delta_g_a_to_b_ev": 0.142}